# Bond lengths and angles, computed (isolated molecules, atoms numbered as in the SMILES, hydrogens last)

## N[C@H](/C=C\c1ccccn1)c1nnsn1

bond,length (Å)
N1-C2,1.465
C2-C3,1.505
C3=C4,1.340
C4-C5,1.464
C5:C6,1.399
C6:C7,1.386
C7:C8,1.389
C8:C9,1.390
C9:N10,1.332
C2-C11,1.506
C11:N12,1.375
N12:N13,1.291
N13:S14,1.659
S14:N15,1.619
N10:C5,1.342
N15:C11,1.316

angle,value (degrees)
N1-C2-C3,108.8
N1-C2-C11,111.8
C3-C2-C11,112.6
C2-C3-C4,128.0
C3-C4-C5,127.3
C4-C5-C6,119.8
C4-C5-N10,118.3
C6-C5-N10,121.9
C5-C6-C7,119.2
C6-C7-C8,118.8
C7-C8-C9,118.2
C8-C9-N10,123.6
C9-N10-C5,118.3
C2-C11-N12,119.2

## COc1ccc(/C=N\C(=O)CC(C)(C)C)cc1

bond,length (Å)
C1-O2,1.417
O2-C3,1.353
C3:C4,1.398
C4:C5,1.380
C5:C6,1.402
C6-C7,1.470
C7=N8,1.273
N8-C9,1.398
C9=O10,1.211
C9-C11,1.515
C11-C12,1.531
C12-C13,1.528
C12-C14,1.529
C12-C15,1.528
C6:C16,1.395
C16:C17,1.391
C17:C3,1.394

angle,value (degrees)
C1-O2-C3,117.2
O2-C3-C4,115.7
O2-C3-C17,124.4
C4-C3-C17,119.9
C3-C4-C5,119.8
C4-C5-C6,121.2
C5-C6-C7,117.5
C5-C6-C16,118.4
C7-C6-C16,124.2
C6-C7-N8,129.5
C7-N8-C9,125.0
N8-C9-O10,121.8
N8-C9-C11,112.3
O10-C9-C11,125.7

## CS(=O)(=O)C[C@](N)(C#N)OC(F)(F)F

bond,length (Å)
C1-S2,1.762
S2=O3,1.430
S2=O4,1.436
S2-C5,1.794
C5-C6,1.531
C6-N7,1.407
C6-C8,1.481
C8#N9,1.155
C6-O10,1.472
O10-C11,1.349
C11-F12,1.328
C11-F13,1.336
C11-F14,1.322

angle,value (degrees)
C1-S2-O3,107.9
C1-S2-O4,108.3
C1-S2-C5,106.0
O3-S2-O4,120.2
O3-S2-C5,105.1
O4-S2-C5,108.5
S2-C5-C6,116.8
C5-C6-N7,111.5
C5-C6-C8,107.6
C5-C6-O10,103.1
N7-C6-C8,109.3
N7-C6-O10,115.8
C8-C6-O10,109.2
C6-C8-N9,177.7

## CC(C)(O)NS(=O)(=O)[C@H]1CCO[C@H]1O

bond,length (Å)
C1-C2,1.518
C2-C3,1.514
C2-O4,1.414
C2-N5,1.483
N5-S6,1.621
S6=O7,1.432
S6=O8,1.432
S6-C9,1.779
C9-C10,1.529
C10-C11,1.521
C11-O12,1.420
O12-C13,1.409
C13-O14,1.388
C13-C9,1.565

angle,value (degrees)
C1-C2-C3,112.0
C1-C2-O4,110.5
C1-C2-N5,109.3
C3-C2-O4,106.4
C3-C2-N5,106.7
O4-C2-N5,111.9
C2-N5-S6,121.7
N5-S6-O7,107.1
N5-S6-O8,108.0
N5-S6-C9,106.6
O7-S6-O8,120.4
O7-S6-C9,107.6
O8-S6-C9,106.4
S6-C9-C10,111.4

## CC(C)(O)NS(=O)(=O)[C@H]1CCO[C@@H]1O

bond,length (Å)
C1-C2,1.521
C2-C3,1.515
C2-O4,1.409
C2-N5,1.478
N5-S6,1.638
S6=O7,1.436
S6=O8,1.429
S6-C9,1.771
C9-C10,1.533
C10-C11,1.522
C11-O12,1.427
O12-C13,1.400
C13-O14,1.408
C13-C9,1.537

angle,value (degrees)
C1-C2-C3,111.1
C1-C2-O4,111.1
C1-C2-N5,110.3
C3-C2-O4,106.2
C3-C2-N5,106.4
O4-C2-N5,111.6
C2-N5-S6,121.7
N5-S6-O7,110.2
N5-S6-O8,106.2
N5-S6-C9,103.7
O7-S6-O8,120.5
O7-S6-C9,106.4
O8-S6-C9,108.5
S6-C9-C10,111.5

## C=C/C=C(/N)C(C)=O

bond,length (Å)
C1=C2,1.343
C2-C3,1.445
C3=C4,1.358
C4-N5,1.386
C4-C6,1.497
C6-C7,1.504
C6=O8,1.219

angle,value (degrees)
C1-C2-C3,122.0
C2-C3-C4,130.9
C3-C4-N5,121.0
C3-C4-C6,127.6
N5-C4-C6,111.4
C4-C6-C7,122.4
C4-C6-O8,117.9
C7-C6-O8,119.7